Geometry (computed, gas phase, Å, at the energy minimum)

11
C2H5BrO2Si
H -2.1746 -0.2775 -0.7685
Br -1.0081 -2.1333 0.3796
H -1.4175 -1.3956 -1.9592
H 1.8524 -0.9276 1.1279
H -0.7713 1.5342 0.7717
Si 0.3667 1.0027 0.0014
O -0.1855 0.0158 -1.2073
C 1.5362 0.1275 1.2268
O 1.9464 0.8014 2.1536
C -1.2733 -0.8110 -1.0595
H 1.1286 2.0635 -0.6664

Structure: O=C[SiH2]OCBr

36
C11H22O2S
H 0.1604 -2.8447 3.2837
H -1.6533 -1.6827 -1.6423
C -1.4949 -1.1434 -0.7027
C 3.6271 1.8282 -0.2862
H 4.0908 1.8428 0.6892
C 0.0134 -0.9997 -0.5055
H 2.3733 0.4642 -1.4629
O -1.4893 -0.7379 2.3146
H 1.9722 2.9177 -1.3034
H 4.3020 1.9759 -1.1148
C -1.7359 1.0992 -1.8543
H 2.5155 -0.9195 0.6443
H -2.1702 0.6711 0.2013
H -1.9239 -1.7552 0.0912
H -2.3379 2.0056 -1.9160
H -0.7038 1.4023 -1.6720
H 0.4377 -0.5317 -1.3946
C 2.2350 2.3885 -0.4005
H -1.7738 0.6069 -2.8291
H 0.0047 0.8206 0.6685
S -0.0545 -0.7866 2.2721
C 0.4234 -2.4897 2.2900
H 2.2960 0.5331 1.6102
C -3.7476 -0.1164 -0.9849
H -3.9026 -0.6280 -1.9374
O 0.6988 -0.1167 3.2950
H -0.1334 -3.0360 1.5346
H -4.1404 -0.7515 -0.1911
H 1.7788 2.7708 0.5017
H 0.4759 -1.9887 -0.4475
H -4.3297 0.8048 -1.0011
C 2.0074 0.0490 0.6771
C 0.4910 -0.1602 0.6819
C 2.4597 0.9044 -0.4789
C -2.2683 0.1734 -0.7664
H 1.4962 -2.5696 2.1361

Structure: CC(C)CC[C@H](CC1CC1)S(C)(=O)=O

20
C8H10OS
H 1.0760 2.4338 1.7725
H 1.6701 -0.2346 -2.0053
H -1.5378 -0.6867 -3.4407
C 0.5896 -0.3182 -0.1615
H -0.1456 0.4132 -3.3305
H 1.6203 -1.8410 -1.2643
H 1.7876 1.4460 -0.3699
S -0.7215 1.5810 3.7780
H -1.5181 0.5966 4.2040
C -0.3307 -0.9785 0.6525
C -0.7466 -0.4239 1.8535
C -0.2384 0.8088 2.2682
C 1.0818 0.9136 0.2551
H -0.7332 -1.9299 0.3309
O -0.0383 -1.3648 -2.2738
H -1.4641 -0.9484 2.4698
C -0.7869 -0.2765 -2.7725
H -1.2800 0.2761 -1.9690
C 0.6803 1.4760 1.4620
C 1.0355 -0.9427 -1.4588

Structure: COCc1ccc(S)cc1

35
C11H15F3N2O3S
F -2.6878 1.3155 -3.2622
N -1.9634 -0.0774 2.6226
C 1.0823 0.5694 0.3397
C -0.6868 0.1529 3.0393
H -0.8693 -0.4826 -2.2504
H 0.7751 -2.5108 1.3075
O 1.1864 -2.6824 -1.2396
H -2.6351 0.6025 2.9365
H 0.4961 0.6406 -2.3363
H -0.9003 -2.0076 -0.3442
H 1.7297 0.9735 2.3636
H 1.9668 0.9473 -0.1699
N -0.5745 -1.2477 0.2434
C 2.8070 -0.9874 -1.6045
C -0.0618 -1.8269 1.4906
H -2.0451 1.0015 -0.7488
C 0.4475 -0.5373 -0.5171
S -0.1390 1.9310 0.3747
F -2.3520 3.4325 -3.5107
H -0.8636 -2.4066 1.9451
H 3.2709 -1.7307 -2.2450
O -1.1993 2.4019 -2.0089
C 0.4038 -0.7277 2.4317
C -1.0559 1.3256 -1.0616
C -2.3883 2.4575 -2.6244
F -3.3964 2.6916 -1.7783
C -0.2412 0.1923 -1.6688
H -2.0683 -0.4255 1.6816
H 2.3834 -0.4933 1.6495
O -0.4042 0.9545 3.9090
H 2.7024 -0.0437 -2.1369
C 1.4781 0.1146 1.7418
H 0.8697 -1.1979 3.2997
H 3.4534 -0.8058 -0.7443
C 1.4798 -1.5133 -1.1244

Structure: CC(=O)[C@]12C[C@H](OC(F)(F)F)S[C@H]1C[C@@H](C(N)=O)CN2